# Computed conformers (isolated molecules, atoms numbered as in the SMILES, hydrogens last, ±0.4 kJ/mol)

## C/N=C(/CC(C)=O)CP(C)C

conformer	shape	energy above the lowest (kJ/mol)
1	N2-C3-C4-C5 100°; C3-C4-C5-C6 -86°; N2-C3-C8-P9 82°; C3-C8-P9-C10 72°	0.00
2	N2-C3-C4-C5 -106°; C3-C4-C5-C6 168°; N2-C3-C8-P9 -111°; C3-C8-P9-C10 176°	1.01
3	N2-C3-C4-C5 -111°; C3-C4-C5-C6 179°; N2-C3-C8-P9 -112°; C3-C8-P9-C10 75°	1.06
4	N2-C3-C4-C5 91°; C3-C4-C5-C6 162°; N2-C3-C8-P9 -122°; C3-C8-P9-C10 76°	3.93

## C/N=C(\CC(C)=O)CP(C)C

conformer	shape	energy above the lowest (kJ/mol)
1	N2-C3-C4-C5 -86°; C3-C4-C5-C6 -152°; N2-C3-C8-P9 117°; C3-C8-P9-C10 -175°	0.00
2	N2-C3-C4-C5 -94°; C3-C4-C5-C6 171°; N2-C3-C8-P9 -106°; C3-C8-P9-C10 76°	5.29
3	N2-C3-C4-C5 -95°; C3-C4-C5-C6 -177°; N2-C3-C8-P9 -105°; C3-C8-P9-C10 77°	5.44
4	N2-C3-C4-C5 -76°; C3-C4-C5-C6 -54°; N2-C3-C8-P9 -106°; C3-C8-P9-C10 75°	6.53

## C/N=C(/CC(C)=O)OC(C)=O

conformer	shape	energy above the lowest (kJ/mol)
1	N2-C3-C4-C5 112°; C3-C4-C5-C6 -82°; N2-C3-O8-C9 -82°; C3-O8-C9-C10 -175°	0.00
2	N2-C3-C4-C5 -129°; C3-C4-C5-C6 -167°; N2-C3-O8-C9 -161°; C3-O8-C9-C10 -162°	2.08
3	N2-C3-C4-C5 -125°; C3-C4-C5-C6 167°; N2-C3-O8-C9 -157°; C3-O8-C9-C10 -159°	3.02
4	N2-C3-C4-C5 122°; C3-C4-C5-C6 -121°; N2-C3-O8-C9 140°; C3-O8-C9-C10 162°	4.56

## C/N=C(/CC(C)=O)[Si](C)(C)C

conformer	shape	energy above the lowest (kJ/mol)
1	N2-C3-C4-C5 -110°; C3-C4-C5-C6 170°; N2-C3-Si8-C9 -173°	0.00
2	N2-C3-C4-C5 -93°; C3-C4-C5-C6 91°; N2-C3-Si8-C9 -170°	0.26

## C/N=C(\CC(C)C)C(C)C

conformer	shape	energy above the lowest (kJ/mol)
1	N2-C3-C4-C5 -74°; C3-C4-C5-C6 179°; N2-C3-C8-C9 21°	0.00
2	N2-C3-C4-C5 -109°; C3-C4-C5-C6 -171°; N2-C3-C8-C9 -64°	2.54
3	N2-C3-C4-C5 -92°; C3-C4-C5-C6 65°; N2-C3-C8-C9 -86°	6.89
4	N2-C3-C4-C5 -110°; C3-C4-C5-C6 61°; N2-C3-C8-C9 -148°	8.15

## C/N=C(/CC(C)C)[S@](C)=O

conformer	shape	energy above the lowest (kJ/mol)
1	N2-C3-C4-C5 -96°; C3-C4-C5-C6 66°; N2-C3-S8-C9 -81°	0.00
2	N2-C3-C4-C5 107°; C3-C4-C5-C6 -61°; N2-C3-S8-C9 -79°	0.27
3	N2-C3-C4-C5 -78°; C3-C4-C5-C6 70°; N2-C3-S8-C9 -81°	4.79
4	N2-C3-C4-C5 -33°; C3-C4-C5-C6 -66°; N2-C3-S8-C9 95°	10.23
5	N2-C3-C4-C5 95°; C3-C4-C5-C6 -65°; N2-C3-S8-C9 92°	10.84